## Computed bond dissociation enthalpies of NC(=O)CC(S)=NO (isolated molecules, 298.15 K, ±0.02 eV)

| bond | radicals formed | bond dissociation enthalpy (eV) |
| --- | --- | --- |
| N-O | [N]=C(S)CC(N)=O + [OH] | 2.759 |
| C-C | N[C]=O + [CH2]C(S)=NO | 3.308 |
| C-S | NC(=O)C[C]=NO + [SH] | 3.626 |
| S-H | NC(=O)CC([S])=NO + [H] | 3.642 |
| O-H | NC(=O)CC(S)=N[O] + [H] | 3.824 |
| C-H | NC(=O)[CH]C(S)=NO + [H] | 4.032 |
| C-C | [CH2]C(N)=O + ON=[C]S | 4.097 |
| C-N | [NH2] + O=[C]CC(S)=NO | 4.356 |
| N-H | [NH]C(=O)CC(S)=NO + [H] | 4.933 |